# Computed effects of one substituent (isolated molecules, 298.15 K, from a machine-learned potential, ±0.5 kcal/mol)

## Bond dissociation enthalpy

| substituent | molecule | product | bond dissociation enthalpy (kcal/mol) |
| --- | --- | --- | --- |
| 4-aminophenyl | CCC(N)(C#N)c1ccc(N)cc1 | CC[C](C#N)c1ccc(N)cc1 + [NH2] | 67.6 |
| isopropenyl | C=C(C)C(N)(C#N)CC | C=C(C)[C](C#N)CC + [NH2] | 67.7 |
| ethynyl | C#CC(N)(C#N)CC | C#C[C](C#N)CC + [NH2] | 68.0 |
| 4-methylphenyl | CCC(N)(C#N)c1ccc(C)cc1 | CC[C](C#N)c1ccc(C)cc1 + [NH2] | 68.6 |
| 4-fluorophenyl | CCC(N)(C#N)c1ccc(F)cc1 | CC[C](C#N)c1ccc(F)cc1 + [NH2] | 69.1 |
| H | CCC(N)C#N | CC[CH]C#N + [NH2] | 77.9 |
| benzyl | CCC(N)(C#N)Cc1ccccc1 | CC[C](C#N)Cc1ccccc1 + [NH2] | 78.8 |

| substituent | molecule | product | bond dissociation enthalpy (kcal/mol) |
| --- | --- | --- | --- |
| H | CC#CC(C)(O)O | CC#CC(C)([O])O + [H] | 108.1 |
| 4-(trifluoromethyl)phenyl | CC#CC(O)(O)Cc1ccc(C(F)(F)F)cc1 | CC#CC([O])(O)Cc1ccc(C(F)(F)F)cc1 + [H] | 108.7 |
| 4-fluorophenyl | CC#CC(O)(O)Cc1ccc(F)cc1 | CC#CC([O])(O)Cc1ccc(F)cc1 + [H] | 108.9 |
| methylthio | CC#CC(O)(O)CSC | CC#CC([O])(O)CSC + [H] | 109.2 |
| fluoromethyl | CC#CC(O)(O)CCF | CC#CC([O])(O)CCF + [H] | 109.9 |
| ethynyl | C#CCC(O)(O)C#CC | C#CCC([O])(O)C#CC + [H] | 110.0 |
| carboxy | CC#CC(O)(O)CC(=O)O | CC#CC([O])(O)CC(=O)O + [H] | 111.2 |

## Proton affinity

| substituent | molecule | product | proton affinity (kcal/mol) |
| --- | --- | --- | --- |
| fluoro | COC(=O)c1cnc(F)cn1 | COC(=O)c1cnc(F)c[nH+]1 | 207.6 |
| acetyl | COC(=O)c1cnc(C(C)=O)cn1 | COC(=O)c1cnc(C(C)=O)c[nH+]1 | 213.0 |
| ethynyl | C#Cc1cnc(C(=O)OC)cn1 | C#Cc1c[nH+]c(C(=O)OC)cn1 | 213.6 |
| H | COC(=O)c1cnccn1 | COC(=O)c1cncc[nH+]1 | 213.7 |
| mercapto | COC(=O)c1cnc(S)cn1 | COC(=O)c1cnc(S)c[nH+]1 | 214.9 |
| vinyl | C=Cc1cnc(C(=O)OC)cn1 | C=Cc1c[nH+]c(C(=O)OC)cn1 | 217.8 |
| hydroxymethyl | COC(=O)c1cnc(CO)cn1 | COC(=O)c1cnc(CO)c[nH+]1 | 218.3 |
| phenyl | COC(=O)c1cnc(-c2ccccc2)cn1 | COC(=O)c1cnc(-c2ccccc2)c[nH+]1 | 220.1 |
| tert-butyl | COC(=O)c1cnc(C(C)(C)C)cn1 | COC(=O)c1cnc(C(C)(C)C)c[nH+]1 | 220.2 |
| benzyl | COC(=O)c1cnc(Cc2ccccc2)cn1 | COC(=O)c1cnc(Cc2ccccc2)c[nH+]1 | 221.0 |
| amino | COC(=O)c1cnc(N)cn1 | COC(=O)c1cnc(N)c[nH+]1 | 221.4 |
| dimethylamino | COC(=O)c1cnc(N(C)C)cn1 | COC(=O)c1cnc(N(C)C)c[nH+]1 | 226.9 |